**Enthalpies of homolysis, computed (gas phase, 298.15 K, from a machine-learned potential, ±2 kJ/mol)**

COC(=O)C1CCCCC1C(F)(F)F:

bond: radicals formed | enthalpy of homolysis (kJ/mol)
C-F: COC(=O)C1CCCCC1[C](F)F + [F] (fluorine atom) | 533.5
C-O: C[O] (methoxy radical) + O=[C]C1CCCCC1C(F)(F)F | 423.4
C-H: COC(=O)C1[CH]CCCC1C(F)(F)F + [H] (hydrogen atom) | 419.8
C-H: COC(=O)C1CCCC[C]1C(F)(F)F + [H] (hydrogen atom) | 419.1
C-C: COC(=O)C1[CH]CCCC1 + F[C](F)F | 418.8
C-H: [CH2]OC(=O)C1CCCCC1C(F)(F)F + [H] (hydrogen atom) | 417.7
C-H: COC(=O)C1CCC[CH]C1C(F)(F)F + [H] (hydrogen atom) | 417.1
C-H: COC(=O)C1CC[CH]CC1C(F)(F)F + [H] (hydrogen atom) | 417.0
C-H: COC(=O)C1C[CH]CCC1C(F)(F)F + [H] (hydrogen atom) | 416.4
C-H: COC(=O)[C]1CCCCC1C(F)(F)F + [H] (hydrogen atom) | 389.1
C-C: CO[C]=O + FC(F)(F)C1[CH]CCCC1 | 385.0
C-O: [CH3] (methyl radical) + [O]C(=O)C1CCCCC1C(F)(F)F | 372.0

O=C(NCC(F)(F)F)OCCl:

C-F: O=C(NC[C](F)F)OCCl + [F] (fluorine atom) | 534.5
N-H: O=C([N]CC(F)(F)F)OCCl + [H] (hydrogen atom) | 463.9
C-N: O=[C]OCCl + [NH]CC(F)(F)F | 432.3
C-H: O=C(NCC(F)(F)F)O[CH]Cl + [H] (hydrogen atom) | 413.5
C-N: [NH]C(=O)OCCl + [CH2]C(F)(F)F | 409.8
C-H: O=C(N[CH]C(F)(F)F)OCCl + [H] (hydrogen atom) | 407.3
C-O: O=[C]NCC(F)(F)F + [O]CCl | 406.3
C-C: [CH2]NC(=O)OCCl + F[C](F)F | 393.8
C-O: [O]C(=O)NCC(F)(F)F + [CH2]Cl | 367.0
C-Cl: [CH2]OC(=O)NCC(F)(F)F + [Cl] (chlorine atom) | 346.3

C=Cc1cccc(S)c1:

C-C: [CH]=C (vinyl radical) + Sc1c[c]ccc1 | 484.2
C-H: C=Cc1cc[c]c(S)c1 + [H] (hydrogen atom) | 473.4
C-H: C=Cc1[c]ccc(S)c1 + [H] (hydrogen atom) | 472.2
C-H: C=Cc1[c]c(S)ccc1 + [H] (hydrogen atom) | 472.1
C-H: C=Cc1c[c]cc(S)c1 + [H] (hydrogen atom) | 470.8
C-H: [CH]=Cc1cccc(S)c1 + [H] (hydrogen atom) | 463.8
C-H: C=[C]c1cccc(S)c1 + [H] (hydrogen atom) | 432.0
C-S: C=Cc1c[c]ccc1 + [SH] (sulfanyl radical) | 366.4
S-H: C=Cc1cccc([S])c1 + [H] (hydrogen atom) | 336.3

O=C(O)CNS(=O)(=O)c1cccc(F)c1:

C-F: O=C(O)CNS(=O)(=O)c1c[c]ccc1 + [F] (fluorine atom) | 527.5
C-H: O=C(O)CNS(=O)(=O)c1[c]c(F)ccc1 + [H] (hydrogen atom) | 490.6
C-H: O=C(O)CNS(=O)(=O)c1cc[c]c(F)c1 + [H] (hydrogen atom) | 483.7
C-H: O=C(O)CNS(=O)(=O)c1[c]ccc(F)c1 + [H] (hydrogen atom) | 482.4
C-H: O=C(O)CNS(=O)(=O)c1c[c]cc(F)c1 + [H] (hydrogen atom) | 474.8
O-H: [O]C(=O)CNS(=O)(=O)c1cccc(F)c1 + [H] (hydrogen atom) | 467.1
C-O: O=[C]CNS(=O)(=O)c1cccc(F)c1 + [OH] (hydroxyl radical) | 461.3
N-H: O=C(O)C[N]S(=O)(=O)c1cccc(F)c1 + [H] (hydrogen atom) | 439.1
C-C: O=[C]O + [CH2]NS(=O)(=O)c1cccc(F)c1 | 366.7
C-H: O=C(O)[CH]NS(=O)(=O)c1cccc(F)c1 + [H] (hydrogen atom) | 358.9
C-N: [CH2]C(=O)O + [NH]S(=O)(=O)c1cccc(F)c1 | 357.5
C-S: O=C(O)CN[S](=O)=O + Fc1c[c]ccc1 | 355.5
N-S: [NH]CC(=O)O + O=[S](=O)c1cccc(F)c1 | 311.8

C=CCOC(=O)Cc1ccco1:

C-H: C=CCOC(=O)Cc1[c]cco1 + [H] (hydrogen atom) | 502.3
C-H: C=CCOC(=O)Cc1cc[c]o1 + [H] (hydrogen atom) | 502.0
C-H: C=CCOC(=O)Cc1c[c]co1 + [H] (hydrogen atom) | 501.8
C-H: [CH]=CCOC(=O)Cc1ccco1 + [H] (hydrogen atom) | 468.9
C-H: C=[C]COC(=O)Cc1ccco1 + [H] (hydrogen atom) | 459.3
C-C: [CH2]C(=O)OCC=C + [c]1ccco1 | 448.0
C-O: C=CC[O] + O=[C]Cc1ccco1 | 421.0
C-C: [CH]=C (vinyl radical) + [CH2]OC(=O)Cc1ccco1 | 418.0
C-H: C=C[CH]OC(=O)Cc1ccco1 + [H] (hydrogen atom) | 349.5
C-H: C=CCOC(=O)[CH]c1ccco1 + [H] (hydrogen atom) | 331.9
C-C: C=CCO[C]=O + [CH2]c1ccco1 | 321.4
C-O: [CH2]C=C (allyl radical) + [O]C(=O)Cc1ccco1 | 310.0

NC(=O)CS(=O)(=O)NCC=O:

N-H: [NH]C(=O)CS(=O)(=O)NCC=O + [H] (hydrogen atom) | 480.8
N-H: NC(=O)CS(=O)(=O)[N]CC=O + [H] (hydrogen atom) | 435.8
C-N: [NH2] (amino radical) + O=[C]CS(=O)(=O)NCC=O | 425.9
C-H: NC(=O)[CH]S(=O)(=O)NCC=O + [H] (hydrogen atom) | 415.5
C-H: NC(=O)CS(=O)(=O)NC[C]=O + [H] (hydrogen atom) | 380.1
C-C: N[C]=O + [CH2]S(=O)(=O)NCC=O | 375.1
C-N: [NH]S(=O)(=O)CC(N)=O + [CH2]C=O | 352.2
C-H: NC(=O)CS(=O)(=O)N[CH]C=O + [H] (hydrogen atom) | 343.8
C-C: [CH2]NS(=O)(=O)CC(N)=O + [CH]=O (formyl radical) | 331.0
N-S: NC(=O)C[S](=O)=O + [NH]CC=O | 320.1
C-S: [CH2]C(N)=O + O=CCN[S](=O)=O | 299.3

C=C(C)C=C(C)C1CC1:

C-H: [CH]=C(C)C=C(C)C1CC1 + [H] (hydrogen atom) | 467.9
C-C: C=[C]C + [CH]=C(C)C1CC1 | 463.7
C-H: C=C(C)C=C(C)C1[CH]C1 + [H] (hydrogen atom) | 452.8
C-C: C=C(C)C=[C]C + [CH]1CC1 | 437.0
C-H: C=C(C)[C]=C(C)C1CC1 + [H] (hydrogen atom) | 419.3
C-C: C=C(C)C=[C]C1CC1 + [CH3] (methyl radical) | 395.4
C-H: C=C(C)C=C(C)[C]1CC1 + [H] (hydrogen atom) | 380.3
C-H: [CH2]C(=C)C=C(C)C1CC1 + [H] (hydrogen atom) | 371.1
C-C: C=[C]C=C(C)C1CC1 + [CH3] (methyl radical) | 366.5
C-H: [CH2]C(=CC(=C)C)C1CC1 + [H] (hydrogen atom) | 351.0